Enthalpies of isomers of C17H31NO4 (calculated, isolated molecules, 298.15 K, machine-learned potential, ±1.3 kJ/mol):

isomer,relative enthalpy (kJ/mol)
CC(=O)[C@@H]1C[C@@H](/C=N\O)[C@@H](O)CC[C@@](CCO)(C(C)(C)C)C1,27.7
CC(=O)[C@@H]1C[C@@H](/C=N/O)[C@H](O)CC[C@@](CCO)(C(C)(C)C)C1,22.4
CC(=O)[C@@H]1C[C@@H](/C=N\O)[C@@H](O)CC[C@](CCO)(C(C)(C)C)C1,16.2
CC(=O)[C@@H]1C[C@@H](/C=N/O)[C@@H](O)CC[C@](CCO)(C(C)(C)C)C1,0.0